Electron affinities of radicals, computed (gas phase, 298.15 K, from a machine-learned potential, ±0.6 kcal/mol)

radical: anion; electron affinity (kcal/mol)
- CN(C)C1=Nc2ccc(C(F)(F)F)cc2[N]1: CN(C)c1nc2ccc(C(F)(F)F)cc2[n-]1; 66.7
- CN(C)C1=Nc2ccc(C3CC3)cc2[N]1: CN(C)c1nc2ccc(C3CC3)cc2[n-]1; 55.7
- CN(C)C1=Nc2ccc(C=O)cc2[N]1: CN(C)c1nc2ccc(C=O)cc2[n-]1; 67.6
- CN(C)c1nc2ccc(C[O])cc2[nH]1: CN(C)c1nc2ccc(C[O-])cc2[nH]1; 48.4
- CN(C)C1=Nc2ccc(CO)cc2[N]1: CN(C)c1nc2ccc(CO)cc2[n-]1; 61.5